## Computed conformers (isolated molecules, atoms numbered as in the SMILES, hydrogens last, ±0.4 kJ/mol)

### O=C(O)c1ccc2ccc(Cl)nc2c1

conformer: shape, ΔE (kJ/mol)
1: O1-C2-O3-H15 0°; O1-C2-C4-C5 0°, 0.0
2: O1-C2-O3-H15 0°; O1-C2-C4-C5 179°, 2.2
3: O1-C2-O3-H15 -174°; O1-C2-C4-C5 18°, 23.8
4: O1-C2-O3-H15 173°; O1-C2-C4-C5 156°, 29.6

### O=C(O)c1ccc2ccc(S)cc2n1

1: O1-C2-O3-H15 -180°; O1-C2-C4-C5 -1°; C9-C10-S11-H20 -180°; hydrogen bond O3-H···N14 1.98 Å, 0.0
2: O1-C2-O3-H15 -180°; O1-C2-C4-C5 -1°; C9-C10-S11-H20 0°; hydrogen bond O3-H···N14 1.98 Å, 1.1
3: O1-C2-O3-H15 0°; O1-C2-C4-C5 1°; C9-C10-S11-H20 180°, 15.5

### O=C(O)c1ccc2ccc(S)nc2c1

1: O1-C2-O3-H15 0°; O1-C2-C4-C5 1°; C9-C10-S11-H20 180°, 0.0
2: O1-C2-O3-H15 0°; O1-C2-C4-C5 -180°; C9-C10-S11-H20 180°, 1.8
3: O1-C2-O3-H15 0°; O1-C2-C4-C5 0°; C9-C10-S11-H20 0°, 4.7
4: O1-C2-O3-H15 0°; O1-C2-C4-C5 179°; C9-C10-S11-H20 0°, 6.8